**Proton affinities, computed (gas phase, 298.15 K, from a machine-learned potential, ±0.5 kcal/mol)**

CC(=O)OCC(=O)OOC(C)=O:

ion formed	atom	proton affinity (kcal/mol)
CC(=O)OCC(=O)OOC(C)=[OH+]	O	201.7
CC(=O)OOC(=O)COC(C)=[OH+]	O	199.4
CC(=O)OOC(=O)C[OH+]C(C)=O	O	184.4

CC(=O)OOC(=O)CB(O)O:

ion formed	atom	proton affinity (kcal/mol)
CC(=[OH+])OOC(=O)CB(O)O	O	199.0
CC(=O)OOC(=[OH+])CB(O)O	O	188.9

CC(=O)OOC(=O)CC#N:

ion formed	atom	proton affinity (kcal/mol)
CC(=[OH+])OOC(=O)CC#N	O	185.9
CC(=O)OOC(=O)CC#[NH+]	N	184.9
CC(=O)OOC(=[OH+])CC#N	O	179.7

CC(=O)OOC(=O)CC(F)F:

ion formed	atom	proton affinity (kcal/mol)
CC(=[OH+])OOC(=O)CC(F)F	O	190.2
CC(=O)OOC(=[OH+])CC(F)F	O	187.1

CC(=O)OOC(=O)CCC#N:

ion formed	atom	proton affinity (kcal/mol)
CC(=[OH+])OOC(=O)CCC#N	O	198.5
CC(=O)OOC(=O)CCC#[NH+]	N	193.3
CC(=O)OOC(=[OH+])CCC#N	O	188.0

CC(=O)OOC(=O)CCF:

ion formed	atom	proton affinity (kcal/mol)
CC(=[OH+])OOC(=O)CCF	O	194.9
CC(=O)OOC(=[OH+])CCF	O	191.8

CC(=O)OOC(=O)CCN:

ion formed	atom	proton affinity (kcal/mol)
CC(=O)OOC(=O)CC[NH3+]	N	225.7

CC(=O)OOC(=O)CCl:

ion formed	atom	proton affinity (kcal/mol)
CC(=[OH+])OOC(=O)CCl	O	187.9
CC(=O)OOC(=[OH+])CCl	O	187.1